Calculated isomers of C15H29N3O5 (gas phase, 298.15 K, ±0.014 eV):

| isomer | enthalpy above the lowest of these (eV) |
| --- | --- |
| C[C@H]1CC[C@H]([C@](C)(O)O[C@H]2COC[C@H]2N(C)C)[C@H]1NOC(N)=O | 0.000 |
| C[C@H]1CC[C@H]([C@](C)(O)O[C@@H]2COC[C@H]2N(C)C)[C@@H]1NOC(N)=O | 0.060 |
| C[C@H]1CC[C@H]([C@](C)(O)O[C@H]2COC[C@@H]2N(C)C)[C@@H]1NOC(N)=O | 0.065 |
| C[C@H]1CC[C@H]([C@](C)(O)O[C@@H]2COC[C@@H]2N(C)C)[C@H]1NOC(N)=O | 0.095 |